Conformers (calculated, gas phase, atoms numbered as in the SMILES, hydrogens last, from a machine-learned potential, ±0.1 kcal/mol)

C#CC(=C)/C=C/[N+](=O)[O-]:

conformer,shape,energy above the lowest (kcal/mol)
1,C2-C3-C5-C6 0°; C5-C6-N7-O8 0°,0.00
2,C2-C3-C5-C6 -143°; C5-C6-N7-O8 1°,3.61

CN[C@@H]1CCC[C@@H]([P@@](C)CNN)CSC1:

conformer,shape,energy above the lowest (kcal/mol)
1,C1-N2-C3-C4 -60°; C6-C7-P8-C9 -161°; C7-P8-C10-N11 91°; P8-C10-N11-N12 169°; C10-N11-N12-H34 85°,0.00
2,C1-N2-C3-C4 -69°; C6-C7-P8-C9 90°; C7-P8-C10-N11 73°; P8-C10-N11-N12 173°; C10-N11-N12-H34 -31°,0.58
3,C1-N2-C3-C4 -61°; C6-C7-P8-C9 87°; C7-P8-C10-N11 76°; P8-C10-N11-N12 57°; C10-N11-N12-H34 86°,0.66
4,C1-N2-C3-C4 -157°; C6-C7-P8-C9 -61°; C7-P8-C10-N11 175°; P8-C10-N11-N12 -175°; C10-N11-N12-H34 -85°,0.92
5,C1-N2-C3-C4 -164°; C6-C7-P8-C9 -62°; C7-P8-C10-N11 68°; P8-C10-N11-N12 73°; C10-N11-N12-H34 -84°,1.23

CN[C@@H]1CCC[C@@H]([P@](C)CNN)CSC1:

conformer,shape,energy above the lowest (kcal/mol)
1,C1-N2-C3-C4 61°; C6-C7-P8-C9 -71°; C7-P8-C10-N11 43°; P8-C10-N11-N12 177°; C10-N11-N12-H34 -30°,0.00
2,C1-N2-C3-C4 -70°; C6-C7-P8-C9 48°; C7-P8-C10-N11 -176°; P8-C10-N11-N12 174°; C10-N11-N12-H34 -32°,0.25
3,C1-N2-C3-C4 61°; C6-C7-P8-C9 -171°; C7-P8-C10-N11 -66°; P8-C10-N11-N12 -72°; C10-N11-N12-H34 -32°,0.81
4,C1-N2-C3-C4 61°; C6-C7-P8-C9 -72°; C7-P8-C10-N11 -108°; P8-C10-N11-N12 167°; C10-N11-N12-H34 -32°,1.72
5,C1-N2-C3-C4 57°; C6-C7-P8-C9 -61°; C7-P8-C10-N11 180°; P8-C10-N11-N12 178°; C10-N11-N12-H34 158°,3.13